**Computed geometry (gas phase, Å, at the energy minimum)**

25
C8H10NO5P
C 2.6806 0.4906 0.6576
H -0.2214 -1.2235 0.2951
N -1.4558 0.9143 1.1318
C 1.7940 -0.4922 0.2401
O 0.4049 -3.2574 -0.9729
O -1.8358 0.0987 -0.9680
C -2.2503 0.6229 0.0543
H 0.4174 2.6631 1.9709
O 2.3035 -2.7451 -2.6218
O 2.2670 -1.5230 -0.5386
C 0.8075 1.7573 1.5279
H -3.9401 1.3865 1.1947
H -1.8576 1.4707 1.8649
H 3.7309 0.3982 0.4264
H -4.3042 0.1141 0.0126
H 2.8555 2.3646 1.6738
P 1.2592 -2.2384 -1.5637
C -3.7002 0.9962 0.2086
C 2.1773 1.5934 1.3387
H -3.9443 1.7412 -0.5456
H 2.1478 -3.6716 -2.8224
H -0.2667 -0.7317 -1.8875
C 0.4457 -0.4132 0.5431
C -0.0534 0.7540 1.0992
O 0.5384 -1.0698 -2.3193

Structure: CC(=O)Nc1cccc(OP(=O)(O)O)c1

23
C8H9O5P
P 1.3554 0.3511 -2.5086
C -0.0853 -0.3905 0.1798
H -2.2414 -2.3532 0.1699
C -0.7735 -0.2094 1.3795
O 1.9394 -0.0666 -1.1033
C -2.8139 -1.4580 0.4134
C -0.1616 0.4574 2.4410
H -2.8380 -0.8353 -0.4804
O 1.2608 1.9179 -2.3624
C 1.1304 0.9435 2.3050
H 2.8263 1.1503 0.9756
H 1.6062 1.4562 3.1282
C -2.1687 -0.7235 1.5593
O 0.1360 -0.3067 -2.9569
H 0.5336 2.2761 -2.8778
H -0.7150 0.5800 3.3601
H -0.5275 -0.9015 -0.6623
C 1.2003 0.1155 0.0634
C 1.8213 0.7780 1.1087
H -3.8229 -1.7350 0.6994
O 2.6167 0.1193 -3.4191
H 2.4767 -0.6165 -4.0207
O -2.7551 -0.5492 2.6080

Structure: CC(=O)c1cccc(OP(=O)(O)O)c1

24
C8H11O4P
O 0.6496 1.8325 -2.6447
C 1.1244 -1.0497 2.0202
C -0.1820 0.0079 -0.1959
H -0.7941 -0.9877 2.9794
H -4.2388 -0.9820 0.4188
C 1.8483 -0.7848 0.8653
C -2.3880 -0.0066 1.0011
C 1.1774 -0.2582 -0.2268
H -2.6157 0.9081 0.4524
C -3.1668 -1.1729 0.3952
H 2.6285 1.0069 -4.0981
H -2.7054 0.1508 2.0325
O 2.6342 2.2792 -1.0886
H -0.6650 0.4217 -1.0704
H -2.9693 -2.0929 0.9444
H 2.9088 -0.9754 0.7988
H 2.2728 3.1686 -1.1225
O 1.9241 -0.0505 -1.3874
H -2.8715 -1.3336 -0.6411
O 3.0237 1.0749 -3.2253
H 1.6286 -1.4604 2.8833
C -0.9042 -0.2503 0.9702
C -0.2398 -0.7829 2.0728
P 1.9201 1.3375 -2.1334

Structure: CCc1cccc(OP(=O)(O)O)c1